Calculated bonds broken and formed (gas phase, 298.15 K, bond dissociation enthalpies in kcal/mol, from a machine-learned potential, ±0.5 kcal/mol)

NC(CBr)CCO + ClCl (chlorine) → NC(Cl)CCO + ClCBr
Broken: C-C in NC(CBr)CCO 84.7, Cl-Cl in ClCl (chlorine) 57.8
Formed: C-Cl in NC(Cl)CCO 84.0, C-Cl in ClCBr 79.5
ΔH = 142.5 - 163.5 = -21.0 kcal/mol

NC(CC=O)CC(=O)O + ClCl (chlorine) → Cl (hydrogen chloride) + NC(Cl)(CC=O)CC(=O)O
Broken: H-C in NC(CC=O)CC(=O)O 92.3, Cl-Cl in ClCl (chlorine) 57.8
Formed: H-Cl in Cl (hydrogen chloride) 103.0, C-Cl in NC(Cl)(CC=O)CC(=O)O 80.2
ΔH = 150.1 - 183.2 = -33.1 kcal/mol

NC(CCF)C(F)(F)F + [H][H] (hydrogen) → F (hydrogen fluoride) + CCC(N)C(F)(F)F
Broken: F-C in NC(CCF)C(F)(F)F 112.2, H-H in [H][H] (hydrogen) 104.1
Formed: F-H in F (hydrogen fluoride) 136.3, C-H in CCC(N)C(F)(F)F 101.6
ΔH = 216.3 - 237.9 = -21.6 kcal/mol

NC(CCO)CC1CC1 + ClCl (chlorine) → OCCC(Cl)CC1CC1 + NCl
Broken: C-N in NC(CCO)CC1CC1 88.8, Cl-Cl in ClCl (chlorine) 57.8
Formed: C-Cl in OCCC(Cl)CC1CC1 86.4, N-Cl in NCl 61.3
ΔH = 146.6 - 147.7 = -1.1 kcal/mol

NC(CCl)CCO + Cl (hydrogen chloride) → ClCCl (dichloromethane) + NCCCO
Broken: C-C in NC(CCl)CCO 84.4, Cl-H in Cl (hydrogen chloride) 103.0
Formed: C-Cl in ClCCl (dichloromethane) 78.8, C-H in NCCCO 93.7
ΔH = 187.4 - 172.5 = 14.9 kcal/mol

NC(CF)CC(=O)O + F (hydrogen fluoride) → O=C(O)F + CC(N)CF
Broken: C-C in NC(CF)CC(=O)O 93.9, F-H in F (hydrogen fluoride) 136.3
Formed: C-F in O=C(O)F 121.6, C-H in CC(N)CF 102.1
ΔH = 230.2 - 223.7 = 6.5 kcal/mol

NC(CF)CC1CC1 + O (water) → NC(O)(CF)CC1CC1 + [H][H] (hydrogen)
Broken: C-H in NC(CF)CC1CC1 90.9, O-H in O (water) 118.6
Formed: C-O in NC(O)(CF)CC1CC1 94.7, H-H in [H][H] (hydrogen) 104.1
ΔH = 209.5 - 198.8 = 10.7 kcal/mol

NC(CO)C(F)(F)F + [H][H] (hydrogen) → NC(CO)C(F)F + F (hydrogen fluoride)
Broken: C-F in NC(CO)C(F)(F)F 127.3, H-H in [H][H] (hydrogen) 104.1
Formed: C-H in NC(CO)C(F)F 101.6, F-H in F (hydrogen fluoride) 136.3
ΔH = 231.4 - 237.9 = -6.5 kcal/mol

NC(CO)OC(F)(F)F + ClCl (chlorine) → NCl + OCC(Cl)OC(F)(F)F
Broken: N-C in NC(CO)OC(F)(F)F 94.9, Cl-Cl in ClCl (chlorine) 57.8
Formed: N-Cl in NCl 61.3, C-Cl in OCC(Cl)OC(F)(F)F 84.5
ΔH = 152.7 - 145.8 = 6.9 kcal/mol